## Bond lengths and angles, calculated (gas phase, atoms numbered as in the SMILES, hydrogens last)

### C=CC[C@@H]1N[C@H]1c1ccc(OC)cc1

| bond | length (Å) |
| --- | --- |
| C1=C2 | 1.333 |
| C2-C3 | 1.502 |
| C3-C4 | 1.501 |
| C4-N5 | 1.466 |
| N5-C6 | 1.474 |
| C6-C7 | 1.483 |
| C7:C8 | 1.398 |
| C8:C9 | 1.384 |
| C9:C10 | 1.396 |
| C10-O11 | 1.361 |
| O11-C12 | 1.413 |
| C10:C13 | 1.392 |
| C13:C14 | 1.395 |
| C6-C4 | 1.484 |
| C14:C7 | 1.388 |

| angle | value (degrees) |
| --- | --- |
| C1-C2-C3 | 125.1 |
| C2-C3-C4 | 113.8 |
| C3-C4-N5 | 120.4 |
| C3-C4-C6 | 120.1 |
| N5-C4-C6 | 59.9 |
| C4-N5-C6 | 60.6 |
| N5-C6-C7 | 117.7 |
| N5-C6-C4 | 59.4 |
| C7-C6-C4 | 122.0 |
| C6-C7-C8 | 119.8 |
| C6-C7-C14 | 121.7 |
| C8-C7-C14 | 118.5 |
| C7-C8-C9 | 121.0 |
| C8-C9-C10 | 119.9 |

### C=CC[C@@H]1N[C@H]1c1ccco1

| bond | length (Å) |
| --- | --- |
| C1=C2 | 1.332 |
| C2-C3 | 1.497 |
| C3-C4 | 1.506 |
| C4-N5 | 1.469 |
| N5-C6 | 1.477 |
| C6-C7 | 1.465 |
| C7:C8 | 1.357 |
| C8:C9 | 1.433 |
| C9:C10 | 1.353 |
| C10:O11 | 1.364 |
| C6-C4 | 1.481 |
| O11:C7 | 1.364 |

| angle | value (degrees) |
| --- | --- |
| C1-C2-C3 | 124.4 |
| C2-C3-C4 | 111.2 |
| C3-C4-N5 | 115.5 |
| C3-C4-C6 | 121.2 |
| N5-C4-C6 | 60.1 |
| C4-N5-C6 | 60.4 |
| N5-C6-C7 | 119.8 |
| N5-C6-C4 | 59.6 |
| C7-C6-C4 | 120.9 |
| C6-C7-C8 | 132.8 |
| C6-C7-O11 | 117.1 |
| C8-C7-O11 | 110.2 |
| C7-C8-C9 | 106.3 |
| C8-C9-C10 | 106.1 |

### C=CC[C@@H]1N[C@@H]1c1ccncc1

| bond | length (Å) |
| --- | --- |
| C1=C2 | 1.332 |
| C2-C3 | 1.499 |
| C3-C4 | 1.507 |
| C4-N5 | 1.465 |
| N5-C6 | 1.470 |
| C6-C7 | 1.484 |
| C7:C8 | 1.393 |
| C8:C9 | 1.388 |
| C9:N10 | 1.337 |
| N10:C11 | 1.335 |
| C11:C12 | 1.390 |
| C6-C4 | 1.490 |
| C12:C7 | 1.390 |

| angle | value (degrees) |
| --- | --- |
| C1-C2-C3 | 123.9 |
| C2-C3-C4 | 111.2 |
| C3-C4-N5 | 117.1 |
| C3-C4-C6 | 121.9 |
| N5-C4-C6 | 59.6 |
| C4-N5-C6 | 61.0 |
| N5-C6-C7 | 117.5 |
| N5-C6-C4 | 59.3 |
| C7-C6-C4 | 122.2 |
| C6-C7-C8 | 120.1 |
| C6-C7-C12 | 122.4 |
| C8-C7-C12 | 117.5 |
| C7-C8-C9 | 119.1 |
| C8-C9-N10 | 123.8 |